# Bond dissociation enthalpy by substituent (computed, isolated molecules, 298.15 K, from a machine-learned potential, ±0.5 kcal/mol)

| substituent | molecule | product | bond dissociation enthalpy (kcal/mol) |
| --- | --- | --- | --- |
| methylthio | CSc1ncc(C(C)C)cn1 | CSc1n[c]c(C(C)C)cn1 + [H] | 105.3 |
| methoxycarbonyl | COC(=O)c1ncc(C(C)C)cn1 | COC(=O)c1n[c]c(C(C)C)cn1 + [H] | 105.4 |
| mercapto | CC(C)c1cnc(S)nc1 | CC(C)c1[c]nc(S)nc1 + [H] | 105.7 |
| chloro | CC(C)c1cnc(Cl)nc1 | CC(C)c1[c]nc(Cl)nc1 + [H] | 106.3 |
| nitro | CC(C)c1cnc([N+](=O)[O-])nc1 | CC(C)c1[c]nc([N+](=O)[O-])nc1 + [H] | 108.1 |

| substituent | molecule | product | bond dissociation enthalpy (kcal/mol) |
| --- | --- | --- | --- |
| vinyl | C=CCNCC(N)=O | C=C[CH]NCC(N)=O + [H] | 78.6 |
| carboxy | NC(=O)CNCC(=O)O | NC(=O)CN[CH]C(=O)O + [H] | 80.8 |
| phenyl | NC(=O)CNCc1ccccc1 | NC(=O)CN[CH]c1ccccc1 + [H] | 81.7 |
| ethyl | CCCNCC(N)=O | CC[CH]NCC(N)=O + [H] | 93.1 |
| fluoro | NC(=O)CNCF | NC(=O)CN[CH]F + [H] | 99.3 |

| substituent | molecule | product | bond dissociation enthalpy (kcal/mol) |
| --- | --- | --- | --- |
| 4-chlorophenyl | O=C(CC(O)c1ccc(Cl)cc1)C[N+](=O)[O-] | O=C(C[CH]c1ccc(Cl)cc1)C[N+](=O)[O-] + [OH] | 87.0 |
| H | O=C(CCO)C[N+](=O)[O-] | [CH2]CC(=O)C[N+](=O)[O-] + [OH] | 95.6 |
| chloromethyl | O=C(CC(O)CCl)C[N+](=O)[O-] | O=C(C[CH]CCl)C[N+](=O)[O-] + [OH] | 96.0 |
| methyl | CC(O)CC(=O)C[N+](=O)[O-] | C[CH]CC(=O)C[N+](=O)[O-] + [OH] | 97.1 |
| hydroxymethyl | O=C(CC(O)CO)C[N+](=O)[O-] | O=C(C[CH]CO)C[N+](=O)[O-] + [OH] | 97.8 |